## Computed proton affinities (isolated molecules, 298.15 K, from a machine-learned potential, ±0.6 kcal/mol)

### NS(=O)(=O)c1nc(OC(F)(F)F)nnc1OC(F)(F)F

ion formed,atom,proton affinity (kcal/mol)
NS(=O)(=O)c1nc(OC(F)(F)F)[nH+]nc1OC(F)(F)F,N,197.9
NS(=O)(=O)c1nc(OC(F)(F)F)n[nH+]c1OC(F)(F)F,N,192.6
NS(=O)(=O)c1[nH+]c(OC(F)(F)F)nnc1OC(F)(F)F,N,190.4
NS(=O)(=[OH+])c1nc(OC(F)(F)F)nnc1OC(F)(F)F,O,177.3
NS(=O)(=O)c1nc([OH+]C(F)(F)F)nnc1OC(F)(F)F,O,152.5

### NS(=O)(=O)c1nc[nH]n1

ion formed,atom,proton affinity (kcal/mol)
NS(=O)(=O)c1n[nH]c[nH+]1,N,209.3
NS(=O)(=O)c1nc[nH][nH+]1,N,199.4
NS(=O)(=[OH+])c1nc[nH]n1,O,191.1